Effects of one substituent (computed, isolated molecules, 298.15 K, from a machine-learned potential, ±0.02 eV):

Bond dissociation enthalpy

substituent: molecule; product; bond dissociation enthalpy (eV)
methylthio: CSCNC(=O)CC#N; CSCN[C]=O + [CH2]C#N; 3.469
dimethylamino: CN(C)CNC(=O)CC#N; CN(C)CN[C]=O + [CH2]C#N; 3.470
fluoro: N#CCC(=O)NCF; [CH2]C#N + O=[C]NCF; 3.472
ethynyl: C#CCNC(=O)CC#N; C#CCN[C]=O + [CH2]C#N; 3.476
acetyl: CC(=O)CNC(=O)CC#N; CC(=O)CN[C]=O + [CH2]C#N; 3.482
methoxycarbonyl: COC(=O)CNC(=O)CC#N; COC(=O)CN[C]=O + [CH2]C#N; 3.486
amino: N#CCC(=O)NCN; [CH2]C#N + NCN[C]=O; 3.487
aminomethyl: N#CCC(=O)NCCN; [CH2]C#N + NCCN[C]=O; 3.487
carbamoyl: N#CCC(=O)NCC(N)=O; [CH2]C#N + NC(=O)CN[C]=O; 3.492
cyclopropyl: N#CCC(=O)NCC1CC1; [CH2]C#N + O=[C]NCC1CC1; 3.494
ethyl: CCCNC(=O)CC#N; CCCN[C]=O + [CH2]C#N; 3.496
phenyl: N#CCC(=O)NCc1ccccc1; [CH2]C#N + O=[C]NCc1ccccc1; 3.496
cyano: N#CCNC(=O)CC#N; N#CCN[C]=O + [CH2]C#N; 3.497
benzyl: N#CCC(=O)NCCc1ccccc1; [CH2]C#N + O=[C]NCCc1ccccc1; 3.497
chloro: N#CCC(=O)NCCl; [CH2]C#N + O=[C]NCCl; 3.498
tert-butyl: CC(C)(C)CNC(=O)CC#N; CC(C)(C)CN[C]=O + [CH2]C#N; 3.500
hydroxymethyl: N#CCC(=O)NCCO; [CH2]C#N + O=[C]NCCO; 3.502
bromo: N#CCC(=O)NCBr; [CH2]C#N + O=[C]NCBr; 3.505
mercapto: N#CCC(=O)NCS; [CH2]C#N + O=[C]NCS; 3.512
nitro: N#CCC(=O)NC[N+](=O)[O-]; [CH2]C#N + O=[C]NC[N+](=O)[O-]; 3.536

phenyl: COC(=O)CC#CCc1ccccc1; [C]#CCC(=O)OC + [CH2]c1ccccc1; 4.860
cyano: COC(=O)CC#CCC#N; [C]#CCC(=O)OC + [CH2]C#N; 4.980
methylthio: COC(=O)CC#CCSC; [C]#CCC(=O)OC + [CH2]SC; 5.106
acetamido: COC(=O)CC#CCNC(C)=O; [C]#CCC(=O)OC + [CH2]NC(C)=O; 5.106
methoxycarbonyl: COC(=O)CC#CCC(=O)OC; [CH2]C(=O)OC + [C]#CCC(=O)OC; 5.173
acetyl: COC(=O)CC#CCC(C)=O; [C]#CCC(=O)OC + [CH2]C(C)=O; 5.200
chloro: COC(=O)CC#CCCl; [C]#CCC(=O)OC + [CH2]Cl; 5.234
carboxy: COC(=O)CC#CCC(=O)O; [C]#CCC(=O)OC + [CH2]C(=O)O; 5.238
nitro: COC(=O)CC#CC[N+](=O)[O-]; [C]#CCC(=O)OC + [CH2][N+](=O)[O-]; 5.275
acetoxy: COC(=O)CC#CCOC(C)=O; [C]#CCC(=O)OC + [CH2]OC(C)=O; 5.278
cyclopropyl: COC(=O)CC#CCC1CC1; [C]#CCC(=O)OC + [CH2]C1CC1; 5.338
fluoro: COC(=O)CC#CCF; [C]#CCC(=O)OC + [CH2]F; 5.367
methyl: CCC#CCC(=O)OC; [CH2]C + [C]#CCC(=O)OC; 5.414
carbamoyl: COC(=O)CC#CCC(N)=O; [C]#CCC(=O)OC + [CH2]C(N)=O; 5.457
ethyl: CCCC#CCC(=O)OC; [CH2]CC + [C]#CCC(=O)OC; 5.464
H: CC#CCC(=O)OC; [CH3] + [C]#CCC(=O)OC; 5.475
isopropyl: COC(=O)CC#CCC(C)C; [C]#CCC(=O)OC + [CH2]C(C)C; 5.491
tert-butyl: COC(=O)CC#CCC(C)(C)C; [C]#CCC(=O)OC + [CH2]C(C)(C)C; 5.535
methylsulfonyl: COC(=O)CC#CCS(C)(=O)=O; [C]#CCC(=O)OC + [CH2]S(C)(=O)=O; 5.572
hydroxymethyl: COC(=O)CC#CCCO; [C]#CCC(=O)OC + [CH2]CO; 5.581

Exchange of bromine for chlorine with Cl

substituent: molecule; product; reaction enthalpy (eV)
difluoromethyl: CP(C)C(Br)CC(F)F; CP(C)C(Cl)CC(F)F + Br; 0.107
dihydroxyboryl: CP(C)C(Br)CB(O)O; CP(C)C(Cl)CB(O)O + Br; 0.108
H: CC(Br)P(C)C; CC(Cl)P(C)C + Br; 0.108
methyl: CCC(Br)P(C)C; CCC(Cl)P(C)C + Br; 0.108
4-pyridyl: CP(C)C(Br)Cc1ccncc1; CP(C)C(Cl)Cc1ccncc1 + Br; 0.113
isopropenyl: C=C(C)CC(Br)P(C)C; C=C(C)CC(Cl)P(C)C + Br; 0.113
hydroxy: CP(C)C(Br)CO; CP(C)C(Cl)CO + Br; 0.113
fluoro: CP(C)C(Br)CF; CP(C)C(Cl)CF + Br; 0.116